# Calculated geometry (gas phase, Å, at the energy minimum)

38
C11H19F2NO4S
N -1.461 2.935 0.363
H 1.938 3.126 0.740
C -1.472 1.640 -0.291
O 0.258 -1.671 0.251
H -2.459 1.197 -0.179
C 0.953 1.320 0.104
H 0.826 2.462 1.933
H -1.589 -3.615 0.657
H 1.031 1.555 -0.962
C -0.139 3.549 0.337
H -2.720 -4.349 -0.493
H -1.289 1.782 -1.360
H -3.010 -2.146 -1.616
C 0.969 2.646 0.868
C 2.209 0.484 0.366
H -3.293 -3.136 0.656
F 1.483 -2.732 -1.326
H -0.220 -0.628 -1.475
O 2.107 -0.275 -1.887
H -1.738 2.800 1.328
C 1.529 -1.920 -0.186
C -0.534 -0.694 -0.431
C -2.455 -3.428 0.026
C -2.149 -2.341 -0.978
S 2.492 -0.008 2.098
C 2.383 -0.710 -0.572
O -1.849 -1.107 -0.310
H 2.010 -2.502 0.593
H -1.306 -2.623 -1.610
H 3.430 -1.017 -0.482
O -0.687 0.464 1.664
H 2.222 -1.034 -2.466
F 3.288 1.313 0.058
H -1.424 -0.154 1.718
H 0.080 3.817 -0.701
C -0.425 0.658 0.275
H 1.188 -0.136 2.384
H -0.179 4.477 0.906

Structure: CCO[C@@H]1O[C@@H](F)[C@@H](O)[C@](F)(S)[C@@H]2CCNC[C@@]12O